Bond lengths and angles of C=C(CO/C=C/c1ccc(OC)cc1)C1CCC1, computed (gas phase, atoms numbered as in the SMILES, hydrogens last):

bond: length (Å)
C1=C2: 1.334
C2-C3: 1.497
C3-O4: 1.423
O4-C5: 1.353
C5=C6: 1.340
C6-C7: 1.468
C7:C8: 1.403
C8:C9: 1.381
C9:C10: 1.397
C10-O11: 1.361
O11-C12: 1.413
C10:C13: 1.390
C13:C14: 1.395
C2-C15: 1.492
C15-C16: 1.552
C16-C17: 1.544
C17-C18: 1.545
C14:C7: 1.392
C18-C15: 1.542

angle: value (degrees)
C1-C2-C3: 120.6
C1-C2-C15: 123.9
C3-C2-C15: 115.4
C2-C3-O4: 108.2
C3-O4-C5: 116.1
O4-C5-C6: 127.6
C5-C6-C7: 123.6
C6-C7-C8: 123.1
C6-C7-C14: 119.5
C8-C7-C14: 117.4
C7-C8-C9: 121.3
C8-C9-C10: 120.3
C9-C10-O11: 115.8
C9-C10-C13: 119.5